**Electron affinities of radicals (computed, isolated molecules, 298.15 K, machine-learned potential, ±1.7 kJ/mol)**

radical,anion,electron affinity (kJ/mol)
[CH2]C(=O)BC,[CH2-]C(=O)BC,202